Molecules relaxed and distorted: calculated positions (Å); atoms in the order of the SMILES, hydrogens last

CC#CC/N=C(/Cc1ccc(C)cc1)OC

Relaxed:
{"atoms": ["C", "C", "C", "C", "N", "C", "C", "C", "C", "C", "C", "C", "C", "C", "O", "C", "H", "H", "H", "H", "H", "H", "H", "H", "H", "H", "H", "H", "H", "H", "H", "H", "H"],
 "positions": [[3.892, 1.583, 1.264], [2.574, 1.875, 1.821], [1.486, 2.109, 2.285], [0.141, 2.385, 2.8], [-0.878, 2.104, 1.786], [-1.199, 0.888, 1.62], [-2.153, 0.516, 0.523], [-1.453, -0.139, -0.649], [-2.109, -1.097, -1.417], [-1.484, -1.685, -2.511], [-0.182, -1.337, -2.863], [0.491, -1.956, -4.056], [0.473, -0.382, -2.087], [-0.149, 0.214, -0.996], [-0.624, -0.092, 2.364], [-1.112, -1.425, 2.256], [4.609, 1.373, 2.056], [4.264, 2.425, 0.685], [3.847, 0.714, 0.611], [0.065, 3.44, 3.055], [-0.022, 1.802, 3.708], [-2.939, -0.145, 0.893], [-2.623, 1.445, 0.209], [-3.12, -1.389, -1.157], [-2.013, -2.43, -3.092], [1.552, -2.113, -3.869], [0.042, -2.915, -4.307], [0.404, -1.309, -4.93], [1.489, -0.1, -2.337], [0.382, 0.951, -0.407], [-0.471, -2.02, 2.898], [-2.14, -1.495, 2.611], [-1.044, -1.792, 1.234]]}

86.0 kcal/mol higher:
{"atoms": ["C", "C", "C", "C", "N", "C", "C", "C", "C", "C", "C", "C", "C", "C", "O", "C", "H", "H", "H", "H", "H", "H", "H", "H", "H", "H", "H", "H", "H", "H", "H", "H", "H"],
 "positions": [[3.892, 1.583, 1.264], [2.574, 1.875, 1.821], [1.486, 2.109, 2.285], [0.141, 2.385, 2.8], [-0.878, 2.104, 1.786], [-1.199, 0.888, 1.62], [-2.153, 0.516, 0.523], [-1.256, 0.149, -0.419], [-2.109, -1.097, -1.417], [-1.484, -1.685, -2.511], [-0.182, -1.337, -2.863], [0.491, -1.956, -4.056], [0.473, -0.382, -2.087], [-0.149, 0.214, -0.996], [-0.624, -0.092, 2.364], [-1.112, -1.425, 2.256], [4.609, 1.373, 2.056], [4.264, 2.425, 0.685], [3.847, 0.714, 0.611], [0.065, 3.44, 3.055], [-0.022, 1.802, 3.708], [-2.939, -0.145, 0.893], [-2.623, 1.445, 0.209], [-3.12, -1.389, -1.157], [-2.013, -2.43, -3.092], [1.552, -2.113, -3.869], [0.042, -2.915, -4.307], [0.404, -1.309, -4.93], [1.489, -0.1, -2.337], [0.382, 0.951, -0.407], [-0.471, -2.02, 2.898], [-2.14, -1.495, 2.611], [-1.044, -1.792, 1.234]]}

COCOC[S@@](C)=O

23.6 kcal/mol higher:
{"atoms": ["C", "O", "C", "O", "C", "S", "C", "O", "H", "H", "H", "H", "H", "H", "H", "H", "H", "H"],
 "positions": [[2.796, -0.771, -0.57], [1.826, -0.034, -1.307], [0.988, 0.653, -0.447], [0.159, -0.069, 0.379], [-0.895, -0.703, -0.34], [-2.377, 0.373, -0.217], [-2.464, 0.514, 1.497], [-2.017, 1.706, -0.755], [3.269, -1.339, -1.427], [2.331, -1.52, 0.012], [3.446, -0.192, -0.159], [1.619, 1.199, 0.188], [0.478, 1.363, -1.143], [-0.66, -0.895, -1.399], [-1.065, -1.62, 0.178], [-2.75, -0.553, 1.868], [-3.321, 1.24, 1.722], [-1.503, 0.922, 1.891]]}

Relaxed:
{"atoms": ["C", "O", "C", "O", "C", "S", "C", "O", "H", "H", "H", "H", "H", "H", "H", "H", "H", "H"],
 "positions": [[2.785, -0.847, -0.647], [1.791, -0.098, -1.326], [1.029, 0.684, -0.468], [0.196, -0.104, 0.373], [-0.872, -0.69, -0.309], [-2.369, 0.355, -0.296], [-2.489, 0.484, 1.489], [-1.962, 1.696, -0.786], [3.349, -1.382, -1.404], [2.34, -1.559, 0.048], [3.455, -0.182, -0.097], [1.659, 1.248, 0.221], [0.425, 1.344, -1.085], [-0.637, -0.868, -1.359], [-1.139, -1.631, 0.172], [-2.724, -0.494, 1.907], [-3.295, 1.183, 1.694], [-1.544, 0.86, 1.872]]}

COc1ccc(/C=C\[C@@H]2C[C@H]2C(F)(F)F)cc1

Relaxed:
{"atoms": ["C", "O", "C", "C", "C", "C", "C", "C", "C", "C", "C", "C", "F", "F", "F", "C", "C", "H", "H", "H", "H", "H", "H", "H", "H", "H", "H", "H", "H", "H"],
 "positions": [[4.175, -2.282, -0.068], [3.0, -3.058, -0.198], [1.836, -2.385, -0.39], [0.695, -3.175, -0.547], [-0.534, -2.581, -0.752], [-0.675, -1.186, -0.789], [-2.003, -0.596, -1.01], [-2.499, 0.51, -0.437], [-1.835, 1.324, 0.597], [-2.65, 2.288, 1.417], [-1.704, 2.814, 0.382], [-0.45, 3.487, 0.809], [-0.631, 4.799, 1.013], [0.513, 3.37, -0.119], [0.041, 2.977, 1.947], [0.478, -0.415, -0.65], [1.727, -0.999, -0.45], [4.114, -1.616, 0.795], [4.985, -2.988, 0.078], [4.36, -1.692, -0.967], [0.801, -4.25, -0.51], [-1.411, -3.203, -0.879], [-2.648, -1.134, -1.695], [-3.495, 0.829, -0.726], [-1.006, 0.86, 1.111], [-2.378, 2.415, 2.452], [-3.704, 2.368, 1.197], [-2.112, 3.227, -0.529], [0.416, 0.663, -0.724], [2.595, -0.365, -0.356]]}

56.1 kcal/mol higher:
{"atoms": ["C", "O", "C", "C", "C", "C", "C", "C", "C", "C", "C", "C", "F", "F", "F", "C", "C", "H", "H", "H", "H", "H", "H", "H", "H", "H", "H", "H", "H", "H"],
 "positions": [[4.167, -2.197, -0.031], [3.013, -3.092, -0.196], [1.857, -2.444, -0.431], [0.673, -3.162, -0.498], [-0.543, -2.557, -0.787], [-0.64, -1.123, -0.752], [-2.065, -0.518, -0.922], [-2.549, 0.502, -0.485], [-1.822, 1.421, 0.572], [-2.668, 2.239, 1.381], [-1.652, 2.891, 0.428], [-0.439, 3.509, 0.784], [-0.691, 4.804, 1.015], [0.564, 3.349, -0.085], [0.053, 3.023, 1.982], [0.475, -0.449, -0.591], [1.721, -1.022, -0.448], [4.218, -1.662, 0.801], [4.98, -2.958, 0.134], [4.423, -1.687, -0.944], [0.819, -4.312, -0.517], [-1.432, -3.188, -0.855], [-2.671, -1.17, -1.73], [-3.493, 0.89, -0.725], [-1.035, 0.832, 1.059], [-2.37, 2.392, 2.436], [-3.73, 2.342, 1.16], [-2.082, 3.184, -0.547], [0.431, 0.635, -0.648], [2.624, -0.418, -0.354]]}

N#CCC[C@@H](Cl)C1CC1

Relaxed:
{"atoms": ["N", "C", "C", "C", "C", "Cl", "C", "C", "C", "H", "H", "H", "H", "H", "H", "H", "H", "H", "H"],
 "positions": [[0.271, -3.09, -1.785], [-0.575, -2.592, -1.175], [-1.602, -1.918, -0.379], [-0.997, -0.798, 0.468], [-0.324, 0.292, -0.345], [-1.552, 1.094, -1.399], [0.349, 1.314, 0.513], [1.772, 1.05, 0.924], [1.457, 2.134, -0.068], [-2.355, -1.517, -1.055], [-2.083, -2.658, 0.259], [-1.784, -0.353, 1.078], [-0.246, -1.213, 1.143], [0.399, -0.142, -1.036], [-0.295, 1.795, 1.237], [2.07, 1.339, 1.92], [2.241, 0.15, 0.551], [1.546, 3.16, 0.252], [1.71, 1.954, -1.103]]}

132.0 kcal/mol higher:
{"atoms": ["N", "C", "C", "C", "C", "Cl", "C", "C", "C", "H", "H", "H", "H", "H", "H", "H", "H", "H", "H"],
 "positions": [[0.301, -3.202, -2.076], [-0.52, -2.538, -1.144], [-1.604, -2.011, -0.382], [-0.867, -0.878, 0.697], [-0.412, 0.29, -0.345], [-1.65, 1.102, -1.302], [0.484, 1.353, 0.416], [1.895, 0.936, 0.928], [1.589, 2.171, -0.101], [-2.239, -1.364, -1.069], [-2.032, -2.71, 0.196], [-1.79, -0.405, 1.126], [-0.136, -1.283, 1.22], [0.337, -0.28, -0.94], [-0.217, 1.839, 1.045], [2.064, 1.301, 1.804], [2.324, 0.062, 0.526], [1.704, 3.157, 0.12], [1.423, 2.203, -1.035]]}

C[C@H]1[C@H]2C=CC=C[C@@H]12

60.3 kcal/mol higher:
{"atoms": ["C", "C", "C", "C", "C", "C", "C", "C", "H", "H", "H", "H", "H", "H", "H", "H", "H", "H"],
 "positions": [[0.351, -0.677, -1.842], [-0.915, -0.251, -1.032], [-1.164, -0.636, 0.458], [-0.017, -1.025, 1.236], [1.017, -0.363, 1.516], [1.182, 1.088, 1.014], [0.208, 1.555, 0.314], [-0.994, 0.847, -0.137], [0.407, -1.611, -2.146], [1.273, -0.351, -1.12], [0.473, -0.051, -2.669], [-1.775, -0.421, -1.735], [-2.14, -0.91, 0.666], [-0.145, -2.086, 1.888], [1.919, -0.722, 2.19], [2.109, 1.557, 1.224], [0.158, 2.788, 0.144], [-1.805, 1.38, -0.275]]}

Relaxed:
{"atoms": ["C", "C", "C", "C", "C", "C", "C", "C", "H", "H", "H", "H", "H", "H", "H", "H", "H", "H"],
 "positions": [[0.386, -0.633, -1.749], [-0.896, -0.302, -1.045], [-1.12, -0.604, 0.414], [-0.023, -1.066, 1.271], [1.081, -0.326, 1.49], [1.174, 1.042, 1.015], [0.158, 1.616, 0.34], [-1.021, 0.86, -0.094], [0.387, -1.677, -2.062], [1.251, -0.472, -1.112], [0.502, -0.011, -2.637], [-1.785, -0.45, -1.644], [-2.105, -0.972, 0.667], [-0.137, -2.023, 1.764], [1.874, -0.712, 2.116], [2.033, 1.633, 1.3], [0.183, 2.676, 0.129], [-1.944, 1.42, -0.163]]}

[N-]=[N+]=NC(=O)C[C@@H](O)CC(=O)O

17.8 kcal/mol higher:
{"atoms": ["N", "N", "N", "C", "O", "C", "C", "O", "C", "C", "O", "O", "H", "H", "H", "H", "H", "H", "H"],
 "positions": [[-1.516, 4.71, 1.588], [-0.917, 3.818, 1.157], [-0.028, 2.922, 0.941], [-0.736, 1.761, 0.366], [-1.938, 1.755, 0.195], [0.204, 0.728, -0.004], [-0.549, -0.556, -0.436], [-1.375, -0.35, -1.579], [0.457, -1.626, -0.861], [1.239, -2.229, 0.329], [1.153, -1.807, 1.425], [2.051, -3.143, -0.159], [0.805, 1.046, -0.84], [0.848, 0.512, 0.735], [-1.132, -0.96, 0.39], [-1.972, 0.329, -1.254], [1.087, -1.373, -1.676], [-0.158, -2.499, -1.22], [2.586, -3.446, 0.635]]}

Relaxed:
{"atoms": ["N", "N", "N", "C", "O", "C", "C", "O", "C", "C", "O", "O", "H", "H", "H", "H", "H", "H", "H"],
 "positions": [[-1.484, 4.716, 1.577], [-0.858, 3.844, 1.257], [-0.07, 2.923, 0.936], [-0.753, 1.817, 0.372], [-1.956, 1.78, 0.238], [0.194, 0.728, -0.039], [-0.544, -0.544, -0.428], [-1.382, -0.328, -1.548], [0.41, -1.648, -0.836], [1.233, -2.181, 0.3], [1.168, -1.826, 1.449], [2.079, -3.143, -0.114], [0.772, 1.098, -0.89], [0.888, 0.548, 0.78], [-1.134, -0.882, 0.43], [-2.037, 0.321, -1.273], [1.081, -1.308, -1.627], [-0.164, -2.475, -1.256], [2.558, -3.44, 0.67]]}

C=C[C@@H]1CC[C@H]([SiH3])C1

Relaxed:
{"atoms": ["C", "C", "C", "C", "C", "C", "Si", "C", "H", "H", "H", "H", "H", "H", "H", "H", "H", "H", "H", "H", "H", "H"],
 "positions": [[-2.73, 2.133, 0.611], [-1.675, 1.678, -0.064], [-0.699, 0.676, 0.452], [0.749, 1.183, 0.477], [1.632, -0.081, 0.502], [0.695, -1.261, 0.122], [1.465, -2.48, -1.063], [-0.575, -0.583, -0.412], [-2.943, 1.787, 1.614], [-3.404, 2.862, 0.181], [-1.488, 2.047, -1.069], [-0.994, 0.374, 1.462], [0.931, 1.751, -0.439], [0.938, 1.852, 1.315], [2.068, -0.245, 1.486], [2.465, 0.024, -0.195], [0.425, -1.798, 1.036], [1.836, -1.769, -2.306], [0.519, -3.565, -1.402], [2.685, -3.082, -0.486], [-0.445, -0.279, -1.456], [-1.456, -1.224, -0.362]]}

272.9 kcal/mol higher:
{"atoms": ["C", "C", "C", "C", "C", "C", "Si", "C", "H", "H", "H", "H", "H", "H", "H", "H", "H", "H", "H", "H", "H", "H"],
 "positions": [[-2.699, 2.015, 0.516], [-1.472, 1.726, -0.26], [-0.776, 0.571, 0.547], [0.787, 1.197, 0.528], [1.823, -0.008, 0.528], [0.963, -1.287, 0.074], [1.541, -2.49, -1.27], [-0.704, -0.427, -0.393], [-2.952, 1.911, 1.645], [-3.377, 2.796, 0.238], [-1.359, 1.991, -0.979], [-1.074, 0.315, 1.553], [0.889, 2.035, -0.526], [1.009, 1.847, 1.493], [1.894, -0.285, 1.275], [2.685, 0.053, -0.098], [0.609, -1.915, 1.06], [1.865, -1.551, -2.224], [0.517, -3.549, -1.615], [2.769, -3.125, -0.517], [-0.51, -0.23, -1.678], [-1.49, -1.201, -0.162]]}